## Conformers of COc1c(N(C)C(=O)O)ccc2oc(B(O)O)nc12, calculated (isolated molecules, atoms numbered as in the SMILES, hydrogens last, machine-learned potential, ±0.1 kcal/mol)

conformer  shape                                                                                           ΔE (kcal/mol)
1          C1-O2-C3-C4 175°; C3-C4-N5-C6 83°; C4-N5-C7-O8 169°; N5-C7-O9-H26 -178°; O13-C14-B15-O16 -180°  0.00
2          C1-O2-C3-C4 173°; C3-C4-N5-C6 60°; C4-N5-C7-O8 -3°; N5-C7-O9-H26 180°; O13-C14-B15-O16 0°       1.60
3          C1-O2-C3-C4 173°; C3-C4-N5-C6 83°; C4-N5-C7-O8 167°; N5-C7-O9-H26 -179°; O13-C14-B15-O16 -180°  1.68